**Computed bonds broken and formed (gas phase, 298.15 K, bond dissociation enthalpies in kJ/mol, machine-learned potential, ±2 kJ/mol)**

NC(=O)c1c[nH]c(CO)n1 + ClCl (chlorine) → NC(=O)c1c[nH]c(C(O)Cl)n1 + Cl (hydrogen chloride); broken C-H in NC(=O)c1c[nH]c(CO)n1 354, Cl-Cl in ClCl (chlorine) 242; formed C-Cl in NC(=O)c1c[nH]c(C(O)Cl)n1 299, H-Cl in Cl (hydrogen chloride) 431; ΔH 596 - 730 = -134 kJ/mol